# Geometry (calculated, isolated molecules, Å, at the energy minimum)

16
C5H7NO2S
C -1.117 -1.179 -1.320
N -0.002 0.135 1.616
H -0.985 0.697 -2.281
O -1.492 -1.760 -2.301
H -1.486 -0.467 3.195
H 1.380 0.262 -2.181
H 2.647 0.677 -0.242
C 0.844 0.365 -1.246
H -1.116 0.804 -0.510
C 1.067 0.727 1.220
H 1.648 1.354 1.898
C -0.648 0.274 -1.339
S -0.514 0.448 3.208
C 1.574 0.572 -0.139
H -0.729 -1.136 0.543
O -1.071 -1.771 -0.122
SMILES: O=C(O)C/C=C\C=N\S

46
C15H27N3S
H 0.579 2.352 -0.662
C 2.466 1.258 -0.691
C 4.802 2.043 0.104
H -3.028 -2.437 -1.570
H 0.835 1.279 0.718
H -5.685 0.189 0.636
C 3.292 -0.528 1.009
H -3.763 -2.435 2.192
H -5.373 -2.417 0.365
H 0.083 0.469 -2.105
C 5.219 1.180 1.293
C -5.611 0.405 -0.433
H -2.430 -2.758 1.068
H 6.306 1.210 1.394
H 2.686 0.033 1.726
H -6.138 1.333 -0.647
H 3.102 3.268 -0.421
H -4.335 -3.784 -0.060
S 1.385 -1.179 -0.923
H 2.924 2.394 1.078
C 4.784 -0.280 1.233
C -3.364 -0.577 -0.512
H 4.812 1.637 2.200
N -4.233 0.538 -0.891
H -1.988 -0.120 -2.192
C -2.016 -0.232 -1.103
H 3.086 -1.582 1.197
C -4.357 -2.708 0.101
N -3.298 -0.808 0.932
C 3.295 2.304 0.053
H 5.321 3.000 0.183
C 0.985 1.385 -0.359
H -2.425 -0.433 1.282
N -0.991 -0.071 -0.373
H 5.335 -0.786 0.434
C -3.395 -2.248 1.184
H 5.083 -0.765 2.165
H -6.110 -0.390 -0.985
C -3.867 -1.914 -1.107
C 0.251 0.249 -1.045
H -3.842 1.376 -0.477
C 2.851 -0.207 -0.419
H -4.617 -1.748 -1.876
H 3.654 -0.506 -1.095
H 2.591 1.420 -1.766
H 5.139 1.589 -0.833
SMILES: CN[C@]1(/C=N/[C@H]2C[C@H]3CCCCC[C@H]3S2)CCCN1

46
C15H27N3S
H -0.702 5.390 1.214
S 1.928 -0.181 -0.334
H -2.763 2.097 3.258
H -1.132 -3.405 -2.064
C 1.585 -1.973 -0.410
N -0.309 1.219 0.192
H 1.040 -4.740 0.465
C -1.056 3.453 0.814
H 0.308 0.834 -1.784
H -2.714 4.817 0.599
H -2.659 3.613 -0.683
N -1.148 2.915 2.177
H 3.556 -4.696 -1.216
C 0.369 -2.082 -1.333
H 1.661 3.815 0.513
C -2.508 3.766 0.385
H 1.160 4.096 2.186
H -4.383 3.205 1.373
H 3.348 -4.279 0.466
H -3.356 1.845 0.890
H 1.621 5.458 1.138
C -0.470 2.433 -0.135
H -0.208 2.820 -1.126
H -0.970 -1.173 0.080
H -0.810 1.960 2.153
C -2.560 2.923 2.579
H 0.731 -1.878 -2.348
H 3.720 -2.223 -0.540
H -1.406 -0.837 -1.598
C 1.551 -4.946 -0.479
C 0.579 -4.636 -1.620
C -3.352 2.866 1.276
C 2.883 -4.194 -0.518
H -0.060 -5.505 -1.785
C 1.117 4.494 1.170
H -2.787 3.851 3.111
H 1.127 -4.478 -2.554
H -0.798 -3.592 -0.354
N -0.249 4.658 0.681
H 1.319 -2.311 0.595
C -0.566 -0.958 -0.912
C 0.242 0.332 -0.813
H 2.848 -2.604 -2.000
H 1.773 -6.015 -0.468
C -0.323 -3.439 -1.329
C 2.819 -2.714 -0.914
SMILES: CN[C@]1(/C=N/[C@@H]2C[C@@H]3CCCCC[C@H]3S2)CCCN1